# Geometry (calculated, isolated molecules, Å, at the energy minimum)

28
C9H15ClOS2
C -1.615 0.325 0.229
C -0.843 -0.975 0.028
C -1.871 1.280 -2.018
H -2.432 2.131 -2.389
H 3.522 -1.927 0.743
Cl -1.650 0.232 -3.460
H -3.102 -0.360 -1.239
C -2.638 0.559 -0.888
H -0.084 -1.084 2.053
H 0.750 -2.128 0.898
H -0.228 2.706 -1.718
O 1.952 -0.300 -0.403
H 2.600 0.399 -0.534
H 2.689 -2.641 2.151
H -1.539 -1.809 0.134
C -0.727 1.566 0.088
H -0.445 -1.029 -0.987
H 0.259 1.014 -1.752
C -0.518 1.700 -1.424
H -2.090 0.308 1.212
C 3.340 -1.840 1.811
C 1.388 -0.105 0.871
S 2.651 -0.218 2.191
H -1.285 2.431 0.455
H 4.286 -1.900 2.343
H -3.430 1.219 -0.532
S 0.768 1.593 1.108
C 0.291 -1.147 1.031

Structure: CS[C@@]1(O)CC[C@@H]2C[C@H](Cl)C[C@@H]2S1

28
C9H15ClOS2
C -0.188 -1.302 -0.193
H -0.852 3.479 -2.776
H -0.863 -3.374 -0.525
H -0.488 3.338 -1.049
C -1.324 -2.591 1.476
C 0.012 -0.587 1.137
H 0.954 -0.954 1.560
C 1.244 0.756 -1.305
C 0.098 0.920 0.989
H 1.344 2.409 0.027
H -1.088 -0.915 -0.679
S -0.203 1.270 -2.286
H 2.214 0.979 0.549
H -0.835 1.292 0.556
Cl -3.038 -2.938 1.064
H 0.213 1.391 1.966
H -0.994 -1.074 3.031
H -1.076 -3.313 2.247
S 1.209 -1.081 -1.308
H 2.375 0.941 -2.852
H -2.064 -0.572 1.726
C -0.419 -2.743 0.239
C -1.158 -1.133 1.957
C 1.277 1.323 0.107
H 0.837 3.443 -2.241
H 0.532 -3.184 0.546
O 2.440 1.162 -1.917
C -0.161 3.059 -2.048

Structure: CS[C@@]1(O)CC[C@H]2C[C@@H](Cl)C[C@@H]2S1

26
C8H15NO2
H 0.666 -3.089 0.018
H 1.297 3.136 -0.327
C 0.498 -2.189 -0.557
N 1.006 2.376 -0.931
O 0.650 0.459 2.065
H -0.180 -1.328 -3.593
O -0.519 0.686 -0.996
H -1.603 -0.937 -2.662
H 0.937 -1.273 -0.184
H 1.186 0.134 -2.017
H -1.689 2.348 0.689
C 0.714 -0.695 2.870
H -1.192 1.085 2.751
H 0.218 -1.541 2.384
C -0.521 -1.074 -2.585
H -1.224 0.015 1.332
H 0.243 -0.523 3.843
C -0.684 0.838 1.811
H -0.017 0.991 -2.973
C 0.035 1.756 -0.400
C -0.229 -2.230 -1.673
H -0.655 -3.179 -1.980
C -0.661 2.049 0.901
C 0.117 0.237 -2.197
H -0.156 2.877 1.395
H 1.764 -0.930 3.018

Structure: C=CCCOC(=N)CCOC

29
C7H19OPSi
H 2.103 1.476 -2.930
H 3.136 1.114 -0.038
H -2.770 1.111 -0.174
C 1.914 -1.224 -0.762
H -2.462 -2.603 1.489
H -2.185 1.940 2.547
H -2.106 -2.089 3.137
H -1.935 0.714 3.788
C -2.023 -1.806 2.088
H 1.421 -1.451 0.184
H 2.993 -1.327 -0.615
H 3.382 0.370 -2.429
C 2.056 1.205 -0.187
H 2.000 -0.240 -3.339
H -0.597 1.732 -1.961
H -0.735 -0.600 -2.517
P -2.949 -0.247 1.814
H 1.568 1.034 0.774
C -2.394 0.118 0.093
O -0.982 0.065 -0.057
H -0.971 -1.695 1.825
Si -0.254 0.365 -1.498
H -0.818 0.812 2.407
H 1.605 -1.973 -1.493
C 1.588 0.194 -1.237
C -1.857 0.915 2.720
C 2.301 0.467 -2.564
H 1.848 2.231 -0.494
H -2.876 -0.607 -0.572

Structure: CP(C)CO[SiH2]C(C)(C)C